**Calculated heats of reaction (isolated molecules, 298.15 K, ±2 to 5 kJ/mol)**

reaction	type	reaction enthalpy (kJ/mol)	ΔG (kJ/mol)
CNc1cccc([Si](C)(C)CC(C)(C)C)n1 + C (methane) = CC(C)C (isobutane) + CC[Si](C)(C)c1cccc(NC)n1	exchange of groups with methane	19	6
CNc1cccc([Si](C)(C)CC(C)(C)C)n1 + ClCl (chlorine) = CNc1nc([Si](C)(C)CC(C)(C)C)ccc1Cl + Cl (hydrogen chloride)	chlorination of the aromatic ring	-127	-125
CNc1cccc([Si](C)(C)CC(C)(C)C)n1 + O[N+](=O)[O-] (nitric acid) = CNc1cc([N+](=O)[O-])cc([Si](C)(C)CC(C)(C)C)n1 + O (water)	nitration of the aromatic ring with nitric acid	-126	-120
CNc1cccc([Si](C)(C)CC(C)(C)C)n1 + O[N+](=O)[O-] (nitric acid) = CNc1ccc([N+](=O)[O-])c([Si](C)(C)CC(C)(C)C)n1 + O (water)	nitration of the aromatic ring with nitric acid	-132	-125
CNc1cccc2ncccc12 + ClCl (chlorine) = CNc1c(Cl)ccc2ncccc12 + Cl (hydrogen chloride)	chlorination of the aromatic ring	-116	-114
CNc1cccc2ncccc12 + ClCl (chlorine) = CNc1cccc2nc(Cl)ccc12 + Cl (hydrogen chloride)	chlorination of the aromatic ring	-132	-130
CNc1cccc2ncccc12 + O[N+](=O)[O-] (nitric acid) = CNc1cccc2ncc([N+](=O)[O-])cc12 + O (water)	nitration of the aromatic ring with nitric acid	-124	-119
CNc1cccc2ncccc12 + ClCl (chlorine) = ClCNc1cccc2ncccc12 + Cl (hydrogen chloride)	chlorination of a saturated carbon	-133	-130
CNc1ccccc1C + O[N+](=O)[O-] (nitric acid) = CNc1c(C)cccc1[N+](=O)[O-] + O (water)	nitration of the aromatic ring with nitric acid	-113	-106
CNc1ccccc1C + ClCl (chlorine) = Cc1ccccc1NCCl + Cl (hydrogen chloride)	chlorination of a saturated carbon	-135	-133
CNc1ccccc1C + ClCl (chlorine) = CNc1ccc(Cl)cc1C + Cl (hydrogen chloride)	chlorination of the aromatic ring	-124	-122
CNc1ccccc1C + ClCl (chlorine) = CNc1ccccc1CCl + Cl (hydrogen chloride)	chlorination of a saturated carbon	-122	-119
CNc1ccccc1CNc1cc(C(F)(F)NC)c(O)nn1 + O[N+](=O)[O-] (nitric acid) = CNc1cc([N+](=O)[O-])ccc1CNc1cc(C(F)(F)NC)c(O)nn1 + O (water)	nitration of the aromatic ring with nitric acid	-131	-120
CNc1ccccc1CNc1cc(C(F)(F)NC)c(O)nn1 + ClCl (chlorine) = CNc1ccccc1CNc1cc(C(F)(F)NCCl)c(O)nn1 + Cl (hydrogen chloride)	chlorination of a saturated carbon	-119	-114
CNc1ccccc1CNc1cc(C(F)(F)NC)c(O)nn1 + ClCl (chlorine) = CNc1ccccc1CNc1nnc(O)c(C(F)(F)NC)c1Cl + Cl (hydrogen chloride)	chlorination of the aromatic ring	-92	-88
CNc1ccccc1CNc1cc(C(F)(F)NC)c(O)nn1 + ClCl (chlorine) = CNc1cc(Cl)ccc1CNc1cc(C(F)(F)NC)c(O)nn1 + Cl (hydrogen chloride)	chlorination of the aromatic ring	-130	-126
CNc1ccccc1Cl + O[N+](=O)[O-] (nitric acid) = CNc1ccc([N+](=O)[O-])cc1Cl + O (water)	nitration of the aromatic ring with nitric acid	-133	-129
CNc1ccccc1Cl + ClCl (chlorine) = CNc1ccc(Cl)cc1Cl + Cl (hydrogen chloride)	chlorination of the aromatic ring	-119	-118
CNc1ccccc1Cl + O[N+](=O)[O-] (nitric acid) = CNc1cccc([N+](=O)[O-])c1Cl + O (water)	nitration of the aromatic ring with nitric acid	-101	-96
CNc1ccccc1Cl + ClCl (chlorine) = CNc1cc(Cl)ccc1Cl + Cl (hydrogen chloride)	chlorination of the aromatic ring	-123	-122
CNc1ccccc1F + ClCl (chlorine) = CNc1cc(Cl)ccc1F + Cl (hydrogen chloride)	chlorination of the aromatic ring	-122	-121
CNc1ccccc1F + O[N+](=O)[O-] (nitric acid) = CNc1cc([N+](=O)[O-])ccc1F + O (water)	nitration of the aromatic ring with nitric acid	-131	-125
CNc1ccccc1F + ClCl (chlorine) = Fc1ccccc1NCCl + Cl (hydrogen chloride)	chlorination of a saturated carbon	-134	-131
CNc1ccccc1F + ClCl (chlorine) = CNc1ccc(Cl)cc1F + Cl (hydrogen chloride)	chlorination of the aromatic ring	-120	-118
CNc1ccccc1NCc1onnc1OC(=O)C1(O)CS1 + C (methane) = CC1(O)CS1 + CNc1ccccc1NCc1onnc1OC=O	exchange of groups with methane	30	18
CNc1ccccc1NCc1onnc1OC(=O)C1(O)CS1 + ClCl (chlorine) = O=C(Oc1nnoc1CNc1ccccc1NCCl)C1(O)CS1 + Cl (hydrogen chloride)	chlorination of a saturated carbon	-135	-130
CNc1ccccc1NCc1onnc1OC(=O)C1(O)CS1 + ClCl (chlorine) = CNc1cc(Cl)ccc1NCc1onnc1OC(=O)C1(O)CS1 + Cl (hydrogen chloride)	chlorination of the aromatic ring	-116	-113
CNc1ccccc1NCc1onnc1OC(=O)C1(O)CS1 + O (water) = CNc1ccccc1NCc1onnc1O + O=C(O)C1(O)CS1	hydrolysis of the C(=O)-O bond	-5	-13
CNc1cccnc1 + ClCl (chlorine) = ClCNc1cccnc1 + Cl (hydrogen chloride)	chlorination of a saturated carbon	-134	-132
CNc1cccnc1 + O[N+](=O)[O-] (nitric acid) = CNc1cnccc1[N+](=O)[O-] + O (water)	nitration of the aromatic ring with nitric acid	-129	-123
CNc1cccnc1 + ClCl (chlorine) = CNc1cncc(Cl)c1 + Cl (hydrogen chloride)	chlorination of the aromatic ring	-122	-120
CNc1cccnc1 + ClCl (chlorine) = CNc1ccc(Cl)nc1 + Cl (hydrogen chloride)	chlorination of the aromatic ring	-128	-126
CNc1cccnc1CO + ClCl (chlorine) = OCc1ncccc1NCCl + Cl (hydrogen chloride)	chlorination of a saturated carbon	-134	-131
CNc1cccnc1CO + O[N+](=O)[O-] (nitric acid) = CNc1ccc([N+](=O)[O-])nc1CO + O (water)	nitration of the aromatic ring with nitric acid	-129	-123
CNc1cccnc1CO + ClCl (chlorine) = CNc1cc(Cl)cnc1CO + Cl (hydrogen chloride)	chlorination of the aromatic ring	-121	-118
CNc1cccnc1CO = CNc1cccnc1C=O + [H][H] (hydrogen)	loss of hydrogen from the alcohol	54	17
CNc1cccnn1 + ClCl (chlorine) = ClCNc1cccnn1 + Cl (hydrogen chloride)	chlorination of a saturated carbon	-130	-127
CNc1cccnn1 + O[N+](=O)[O-] (nitric acid) = CNc1ccc([N+](=O)[O-])nn1 + O (water)	nitration of the aromatic ring with nitric acid	-117	-114
CNc1cccnn1 + ClCl (chlorine) = CNc1cc(Cl)cnn1 + Cl (hydrogen chloride)	chlorination of the aromatic ring	-121	-120
CNc1cccnn1 + ClCl (chlorine) = CNc1ccc(Cl)nn1 + Cl (hydrogen chloride)	chlorination of the aromatic ring	-122	-120
CNc1cccs1 + O[N+](=O)[O-] (nitric acid) = CNc1ccc([N+](=O)[O-])s1 + O (water)	nitration of the aromatic ring with nitric acid	-122	-117
CNc1cccs1 + ClCl (chlorine) = ClCNc1cccs1 + Cl (hydrogen chloride)	chlorination of a saturated carbon	-130	-128
CNc1cccs1 + O[N+](=O)[O-] (nitric acid) = CNc1sccc1[N+](=O)[O-] + O (water)	nitration of the aromatic ring with nitric acid	-152	-147
CNc1cccs1 + ClCl (chlorine) = CNc1cc(Cl)cs1 + Cl (hydrogen chloride)	chlorination of the aromatic ring	-119	-117